Computed positions (Å), relaxed molecules. Atoms in the order of the SMILES, hydrogens last

C=CC(=O)CC(=O)c1ccco1

Angles: C1–C2–C3 124°, C2–C3–O4 121°, C2–C3–C5 119°, O4–C3–C5 121°, C3–C5–C6 113°, C5–C6–O7 121°, C5–C6–C8 116°, O7–C6–C8 123°, C6–C8–C9 132°, C6–C8–O12 117°, C9–C8–O12 110°, C8–C9–C10 106°, C9–C10–C11 106°, C10–C11–O12 111°, C8–O12–C11 106°

20
C=CC(=O)CC(=O)c1ccco1
C -0.66 -1.92 -2.45
C -1.46 -1.81 -1.38
C -1.65 -0.56 -0.61
O -2.36 -0.54 0.37
C -0.93 0.70 -1.07
C 0.57 0.67 -0.76
O 1.39 0.55 -1.64
C 0.93 0.79 0.65
C 0.18 0.90 1.78
C 1.11 0.96 2.86
C 2.34 0.87 2.30
O 2.26 0.77 0.96
H -0.55 -2.86 -2.96
H -0.08 -1.08 -2.82
H -2.01 -2.65 -1.00
H -1.39 1.54 -0.54
H -1.03 0.84 -2.14
H -0.89 0.91 1.83
H 0.89 1.04 3.91
H 3.33 0.88 2.71

C#C[C@@H]1CC[C@@H](C)C1

Angles: C1–C2–C3 178°, C2–C3–C4 112°, C2–C3–C8 111°, C4–C3–C8 105°, C3–C4–C5 105°, C4–C5–C6 105°, C5–C6–C7 114°, C5–C6–C8 102°, C7–C6–C8 114°, C3–C8–C6 104°

20
C#C[C@@H]1CC[C@@H](C)C1
C -1.02 -3.10 -0.92
C -0.61 -1.98 -1.11
C -0.10 -0.62 -1.30
C 1.37 -0.48 -0.78
C 1.30 0.57 0.34
C -0.14 0.52 0.83
C -0.55 1.71 1.68
C -0.91 0.40 -0.48
H -1.38 -4.08 -0.76
H -0.16 -0.39 -2.36
H 2.04 -0.19 -1.58
H 1.71 -1.44 -0.40
H 1.51 1.56 -0.05
H 2.03 0.37 1.13
H -0.29 -0.40 1.40
H -1.60 1.65 1.97
H -0.42 2.64 1.12
H 0.05 1.78 2.59
H -0.89 1.37 -0.99
H -1.95 0.10 -0.35

O=C1N[C@@H](c2ccc(C(F)(F)F)cc2)[C@@H]1Cl

Angles: O1–C2–N3 134°, O1–C2–C15 136°, N3–C2–C15 90°, C2–N3–C4 96°, N3–C4–C5 116°, N3–C4–C15 87°, C5–C4–C15 116°, C4–C5–C6 121°, C4–C5–C14 119°, C6–C5–C14 119°, C5–C6–C7 120°, C6–C7–C8 120°, C7–C8–C9 119°, C7–C8–C13 120°, C9–C8–C13 120°, C8–C9–F10 111°, C8–C9–F11 112°, C8–C9–F12 111°, F10–C9–F11 107°, F10–C9–F12 107°, F11–C9–F12 108°, C8–C13–C14 120°, C5–C14–C13 121°, C2–C15–C4 86°, C2–C15–Cl16 115°, C4–C15–Cl16 116°

23
O=C1N[C@@H](c2ccc(C(F)(F)F)cc2)[C@@H]1Cl
O -3.86 -0.34 2.76
C -3.10 -0.45 1.84
N -2.80 0.33 0.75
C -1.91 -0.63 0.10
C -0.53 -0.14 -0.23
C 0.08 0.87 0.52
C 1.38 1.27 0.23
C 2.08 0.65 -0.80
C 3.50 1.05 -1.07
F 3.67 2.37 -0.93
F 3.89 0.73 -2.30
F 4.34 0.46 -0.21
C 1.48 -0.36 -1.55
C 0.18 -0.75 -1.26
C -2.05 -1.49 1.39
Cl -2.66 -3.13 1.17
H -3.27 1.15 0.40
H -2.36 -1.13 -0.75
H -0.47 1.36 1.31
H 1.84 2.06 0.80
H 2.03 -0.83 -2.35
H -0.29 -1.53 -1.84
H -1.16 -1.53 2.01

CC(C)(C)/C=N\CC1CCC1

Angles: C1–C2–C3 111°, C1–C2–C4 108°, C1–C2–C5 111°, C3–C2–C4 108°, C3–C2–C5 112°, C4–C2–C5 107°, C2–C5–N6 132°, C5–N6–C7 124°, N6–C7–C8 109°, C7–C8–C9 118°, C7–C8–C11 118°, C9–C8–C11 88°, C8–C9–C10 88°, C9–C10–C11 88°, C8–C11–C10 88°

30
CC(C)(C)/C=N\CC1CCC1
C -1.13 -1.90 -0.02
C -0.82 -1.38 -1.43
C 0.58 -1.82 -1.88
C -1.84 -1.98 -2.40
C -0.99 0.14 -1.50
N -0.31 1.09 -1.01
C 0.87 0.89 -0.18
C 0.88 1.91 0.93
C 1.98 1.81 2.01
C 0.92 2.22 3.06
C -0.17 1.77 2.05
H -1.08 -2.99 -0.02
H -2.13 -1.60 0.29
H -0.42 -1.53 0.72
H 0.61 -2.91 -1.93
H 1.36 -1.49 -1.21
H 0.80 -1.43 -2.88
H -1.66 -1.63 -3.42
H -1.77 -3.07 -2.39
H -2.86 -1.70 -2.12
H -1.86 0.46 -2.08
H 0.94 -0.11 0.25
H 1.75 1.03 -0.82
H 0.85 2.91 0.51
H 2.87 2.42 1.90
H 2.28 0.77 2.16
H 0.91 3.30 3.19
H 0.95 1.74 4.03
H -1.08 2.36 1.98
H -0.44 0.72 2.21